Calculated geometry (isolated molecules, Å, at the energy minimum)

23
C9H11ClO2
O -2.37 0.86 -0.08
H 1.54 -4.62 -1.51
H -0.39 -0.04 -1.18
H 3.15 -3.58 0.43
H -3.39 3.16 0.02
H -1.76 3.89 -0.07
H -0.12 -2.54 -2.19
C -1.78 1.81 0.41
C 0.50 -0.12 -0.56
C -2.40 3.18 0.46
C 1.53 -3.62 -1.10
O 2.06 -1.85 0.14
H 0.24 2.42 0.58
C 2.35 -3.14 -0.13
H 1.11 0.21 1.46
C 1.03 -1.49 -0.68
Cl 1.69 1.05 -1.28
C 0.66 -2.54 -1.46
H -0.49 1.93 2.08
C 0.20 0.28 0.88
H -2.46 3.52 1.50
C -0.41 1.67 1.02
H -0.50 -0.46 1.26

Structure: CC(=O)CC[C@@H](Cl)c1ccco1

27
C9H16O2
H -2.14 3.81 1.18
H 2.43 -1.98 -2.12
H -1.16 0.80 2.29
H -1.87 -0.21 -0.46
C 2.12 -0.95 -1.97
H 1.03 0.37 1.66
H -1.36 -2.55 0.61
H 2.07 -1.01 0.16
C 1.38 -0.77 -0.65
C -1.02 0.82 1.21
C -0.72 -1.67 0.62
C 0.22 -1.77 -0.58
H 3.00 -0.31 -2.01
H 1.83 1.31 -0.69
H -0.15 -1.71 1.55
C 0.49 1.01 0.96
C 0.96 0.69 -0.46
H 1.47 -0.67 -2.80
O -1.71 3.06 1.61
H -2.56 -0.64 1.08
C -1.62 -0.43 0.58
H -0.38 -1.66 -1.49
O -2.21 2.19 -0.39
H 0.76 2.03 1.23
H 0.65 -2.78 -0.62
C -1.72 2.05 0.70
H 0.19 0.96 -1.19

Structure: C[C@@H]1CCC[C@H](C(=O)O)CC1

23
C6H13NO2S
H 2.56 1.24 -1.35
H 2.72 -0.45 0.84
H -2.91 -1.23 -0.35
C 2.53 -1.27 0.15
C -1.94 -1.12 0.13
C 0.41 -0.33 -0.34
H 3.22 -1.19 -0.69
H -1.54 -2.12 0.32
H -1.17 -0.27 1.96
S 0.91 1.30 0.38
N 1.17 -1.34 -0.36
H 0.97 1.83 -1.95
H -1.38 0.61 -1.04
H -2.77 -0.98 2.09
C 1.70 1.87 -1.14
H -0.97 -0.94 -1.79
O -2.75 0.87 1.28
O -0.33 2.11 0.52
H 2.01 2.89 -0.96
H -2.06 1.50 1.03
C -1.00 -0.40 -0.85
H 2.75 -2.21 0.66
C -2.13 -0.38 1.44

Structure: C/N=C(/CCCO)[S@@](C)=O

23
C6H13NO2S
H 3.14 1.78 0.71
S -0.60 -0.54 2.07
H -1.44 0.43 -0.96
C 0.64 -0.11 0.79
H 1.96 2.20 -0.52
C -1.45 1.04 2.11
C -1.22 -0.41 -1.64
H -1.91 1.21 1.14
H -1.54 -0.10 -2.63
O -1.54 -1.53 1.47
H 1.88 -1.37 -0.38
C 2.32 1.39 0.10
H -0.72 1.81 2.35
H 0.48 -1.46 -2.38
H -1.96 -1.64 -0.34
C 0.82 -1.14 -0.29
C 0.27 -0.68 -1.65
H 0.79 0.22 -1.98
H -2.20 0.95 2.89
H 0.31 -2.06 0.00
H 2.70 0.59 -0.54
N 1.25 0.98 0.99
O -1.99 -1.54 -1.30

Structure: C/N=C(\CCCO)[S@@](C)=O

16
C6H7NO2
O 1.24 -0.63 -2.28
C 0.63 0.18 1.70
C -0.61 -0.67 -0.74
H -0.73 -1.20 0.21
N -0.25 0.73 -0.61
C -1.03 1.52 0.33
O 0.47 -2.62 -1.62
C 0.87 -0.64 2.54
H 0.99 0.28 -2.06
H -1.25 2.53 0.02
H -1.56 -0.73 -1.28
H 1.09 -1.37 3.29
C 0.37 1.15 0.67
C 0.42 -1.42 -1.57
H 1.14 1.90 0.54
H -1.80 1.00 0.88

Structure: C#C[C@@H]1C[N@]1CC(=O)O

16
C5H8O3
C 0.20 0.29 -0.32
H -0.89 0.18 -2.14
H -0.04 2.44 1.30
C -0.70 -1.69 0.90
H 0.85 0.08 -2.33
H -1.15 -2.98 2.16
O -1.11 -2.37 -0.01
C -0.11 -0.34 0.82
H -0.07 -1.32 -1.72
H 0.10 0.14 1.77
O 0.85 2.28 0.99
H 0.21 2.31 -0.98
O -0.75 -2.10 2.19
C 0.02 -0.24 -1.70
C 0.78 1.68 -0.28
H 1.80 1.64 -0.65

Structure: C/C(=C\C(=O)O)CO